# Vibrations of CS(=O)(=O)[C@H]1CCC[C@@H](Cl)[C@@H]1C#CC1CCc2ccccc2CC1, C20H25ClO2S (computed, gas phase, harmonic)

Vibrational wavenumbers, cm⁻¹: 3, 20, 28, 32, 48, 71, 83, 114, 131, 145, 158, 188, 211, 220, 246, 258, 269, 289, 302, 311, 320, 339, 345, 353, 378, 395, 414, 432, 469, 492, 498, 502, 515, 526, 543, 567, 587, 592, 655, 721, 736, 759, 761, 776, 784, 799, 803, 833, 866, 875, 880, 888, 939, 948, 960, 962, 969, 976, 982, 990, 996, 998, 1034, 1061, 1067, 1073, 1109, 1112, 1113, 1131, 1138, 1147, 1164, 1174, 1175, 1192, 1194, 1199, 1203, 1228, 1245, 1256, 1262, 1264, 1277, 1305, 1307, 1335, 1337, 1346, 1348, 1350, 1353, 1369, 1371, 1378, 1379, 1380, 1390, 1393, 1394, 1398, 1455, 1460, 1481, 1481, 1491, 1492, 1493, 1497, 1497, 1508, 1531, 1628, 1653, 2305, 3021, 3023, 3027, 3028, 3032, 3040, 3040, 3044, 3046, 3056, 3064, 3073, 3078, 3079, 3084, 3088, 3093, 3107, 3126, 3162, 3166, 3170, 3190, 3199, 3205
Zero-point energy: 259.3 kcal/mol
Entropy at 298.15 K (vibrations below 60 cm^-1 counted as 60): 656.3 J/(mol K)
Rotational constants (GHz): 0.340, 0.112, 0.099